Electron affinities of radicals, computed (gas phase, 298.15 K, ±2 kJ/mol)

{"radical": "c1nnc2c(n1)C1[N]CCCC1SC2", "anion": "c1nnc2c(n1)C1[N-]CCCC1SC2", "electron_affinity_kj_per_mol": 172}